Effects of one substituent, computed (isolated molecules, 298.15 K, ±0.6 kcal/mol):

**Bond dissociation enthalpy**

substituent: molecule | product | bond dissociation enthalpy (kcal/mol)
H: chlorobenzene, Clc1ccccc1 | Clc1[c]cccc1 + [H] | 114.5
amino: Nc1cccc(Cl)c1 | Nc1[c]c(Cl)ccc1 + [H] | 115.0
acetyl: CC(=O)c1cccc(Cl)c1 | CC(=O)c1[c]c(Cl)ccc1 + [H] | 113.6
ethynyl: C#Cc1cccc(Cl)c1 | C#Cc1[c]c(Cl)ccc1 + [H] | 115.8
vinyl: C=Cc1cccc(Cl)c1 | C=Cc1[c]c(Cl)ccc1 + [H] | 113.9
aminomethyl: NCc1cccc(Cl)c1 | NCc1[c]c(Cl)ccc1 + [H] | 114.3
methoxycarbonyl: COC(=O)c1cccc(Cl)c1 | COC(=O)c1[c]c(Cl)ccc1 + [H] | 115.5
cyano: N#Cc1cccc(Cl)c1 | N#Cc1[c]c(Cl)ccc1 + [H] | 116.4

substituent: molecule, product, bond dissociation enthalpy (kcal/mol)
methylsulfonyl: CC(CC(=O)O)OC(=O)CS(C)(=O)=O, C[C](CC(=O)O)OC(=O)CS(C)(=O)=O + [H], 100.9
cyclopropyl: CC(CC(=O)O)OC(=O)CC1CC1, C[C](CC(=O)O)OC(=O)CC1CC1 + [H], 99.2
bromo: CC(CC(=O)O)OC(=O)CBr, C[C](CC(=O)O)OC(=O)CBr + [H], 99.8
mercapto: CC(CC(=O)O)OC(=O)CS, C[C](CC(=O)O)OC(=O)CS + [H], 98.8
H: CC(=O)OC(C)CC(=O)O, C[C](CC(=O)O)OC(C)=O + [H], 98.8
dimethylamino: CC(CC(=O)O)OC(=O)CN(C)C, C[C](CC(=O)O)OC(=O)CN(C)C + [H], 100.0

**Proton affinity**

substituent: molecule, product, proton affinity (kcal/mol)
acetoxy: CC(=O)Oc1ccnc(OC(C)=O)n1, CC(=O)Oc1cc[nH+]c(OC(C)=O)n1, 221.9
chloro: CC(=O)Oc1nccc(Cl)n1, CC(=O)Oc1nc(Cl)cc[nH+]1, 215.6
H: CC(=O)Oc1ncccn1, CC(=O)Oc1nccc[nH+]1, 217.8
acetyl: CC(=O)Oc1nccc(C(C)=O)n1, CC(=O)Oc1nc(C(C)=O)cc[nH+]1, 215.7
carboxy: CC(=O)Oc1nccc(C(=O)O)n1, CC(=O)Oc1nc(C(=O)O)cc[nH+]1, 211.9
fluoro: CC(=O)Oc1nccc(F)n1, CC(=O)Oc1nc(F)cc[nH+]1, 214.5
hydroxy: CC(=O)Oc1nccc(O)n1, CC(=O)Oc1nc(O)cc[nH+]1, 222.0
silyl: CC(=O)Oc1nccc([SiH3])n1, CC(=O)Oc1nc([SiH3])cc[nH+]1, 219.6